Calculated bond strengths (gas phase, 298.15 K, some bonds left out, machine-learned potential, ±0.02 eV):

**[N-]=[N+]=CC(=O)CC1CC1**

| bond | radicals formed | bond dissociation enthalpy (eV) |
| --- | --- | --- |
| C-C | [CH]=[N+]=[N-] + O=[C]CC1CC1 | 3.796 |
| C-C | [N-]=[N+]=C[C]=O + [CH2]C1CC1 | 3.440 |
| C-C | [CH2]C(=O)C=[N+]=[N-] + [CH]1CC1 | 3.991 |
| C-H | [N-]=[N+]=[C]C(=O)CC1CC1 + [H] | 4.494 |
| C-H | [N-]=[N+]=CC(=O)[CH]C1CC1 + [H] | 3.846 |
| C-H | [N-]=[N+]=CC(=O)C[C]1CC1 + [H] | 4.639 |
| C-H | [N-]=[N+]=CC(=O)CC1[CH]C1 + [H] | 4.726 |

**N#Cc1ccnc(N)c1**

| bond | radicals formed | bond dissociation enthalpy (eV) |
| --- | --- | --- |
| C-C | [C]#N + Nc1c[c]ccn1 | 5.712 |
| C-N | N#Cc1c[c]ncc1 + [NH2] | 4.623 |
| C-H | N#Cc1[c]cnc(N)c1 + [H] | 5.049 |
| C-H | N#Cc1c[c]nc(N)c1 + [H] | 4.689 |
| N-H | N#Cc1ccnc([NH])c1 + [H] | 4.206 |
| C-H | N#Cc1[c]c(N)ncc1 + [H] | 4.971 |

**C=CC1CCC(N)CC1**

| bond | radicals formed | bond dissociation enthalpy (eV) |
| --- | --- | --- |
| C-C | [CH]=C + NC1CC[CH]CC1 | 4.336 |
| C-N | C=CC1CC[CH]CC1 + [NH2] | 3.765 |
| C-H | [CH]=CC1CCC(N)CC1 + [H] | 4.815 |
| C-H | C=[C]C1CCC(N)CC1 + [H] | 4.677 |
| C-H | C=C[C]1CCC(N)CC1 + [H] | 3.639 |
| C-H | C=CC1[CH]CC(N)CC1 + [H] | 4.309 |
| C-H | C=CC1C[CH]C(N)CC1 + [H] | 4.330 |
| C-H | C=CC1CC[C](N)CC1 + [H] | 3.954 |
| N-H | C=CC1CCC([NH])CC1 + [H] | 4.364 |

**FCCOC=CC(F)F**

| bond | radicals formed | bond dissociation enthalpy (eV) |
| --- | --- | --- |
| C-C | [CH2]F + [CH2]OC=CC(F)F | 3.870 |
| C-O | [CH2]CF + [O]C=CC(F)F | 2.891 |
| C-O | [O]CCF + [CH]=CC(F)F | 4.408 |
| C-C | [CH]=COCCF + F[CH]F | 4.617 |
| C-F | F[CH]C=COCCF + [F] | 4.610 |
| C-H | F[CH]COC=CC(F)F + [H] | 4.318 |
| C-H | FC[CH]OC=CC(F)F + [H] | 4.173 |
| C-H | FCCO[C]=CC(F)F + [H] | 4.746 |
| C-H | FCCOC=[C]C(F)F + [H] | 4.896 |
| C-H | FCCOC=C[C](F)F + [H] | 4.029 |